**Conformers of CCOC(=O)NCN(C)C, calculated (gas phase, atoms numbered as in the SMILES, hydrogens last, from a machine-learned potential, ±0.1 kcal/mol)**

{"conformer": "1", "shape": "C1-C2-O3-C4 -82°; C2-O3-C4-O5 -2°; O3-C4-N6-C7 179°; C4-N6-C7-N8 -96°; N6-C7-N8-C9 63°", "relative_energy_kcal_per_mol": 0.00}
{"conformer": "2", "shape": "C1-C2-O3-C4 -82°; C2-O3-C4-O5 -1°; O3-C4-N6-C7 -171°; C4-N6-C7-N8 102°; N6-C7-N8-C9 170°", "relative_energy_kcal_per_mol": 0.47}
{"conformer": "3", "shape": "C1-C2-O3-C4 -81°; C2-O3-C4-O5 -2°; O3-C4-N6-C7 171°; C4-N6-C7-N8 -102°; N6-C7-N8-C9 -168°", "relative_energy_kcal_per_mol": 0.50}
{"conformer": "4", "shape": "C1-C2-O3-C4 -179°; C2-O3-C4-O5 -1°; O3-C4-N6-C7 173°; C4-N6-C7-N8 -103°; N6-C7-N8-C9 69°", "relative_energy_kcal_per_mol": 0.60}